Proton affinities of NCSCBr, calculated (isolated molecules, 298.15 K, machine-learned potential, ±0.4 kcal/mol)

ion formed   atom  proton affinity (kcal/mol)
[NH3+]CSCBr  N     215.1